**Electron affinities of radicals (calculated, isolated molecules, 298.15 K, from a machine-learned potential, ±2 kJ/mol)**

{"radical": "FC(F)(F)OCN=C[S]", "anion": "FC(F)(F)OCN=C[S-]", "electron_affinity_kj_per_mol": 329.8}